**Tautomers, computed (isolated molecules, 298.15 K, ±0.7 kcal/mol)**

| tautomer A | tautomer B | ΔH (A to B) (kcal/mol) | ΔG (A to B) (kcal/mol) | B at equilibrium (%) |
| --- | --- | --- | --- | --- |
| C=Cc1cc2ccc(OC(C)=O)cc2o1 | C=Cc1cc2ccc(OC(=C)O)cc2o1 | 24.2 | 24.7 | <1 |
| C=Cc1cc2ccc(S)cc2o1 | C=Cc1cc2c(o1)CC(=S)C=C2 | 21.5 | 21.8 | <1 |
| C=Cc1ccc2cc(C(C)=O)oc2c1 | C=Cc1ccc2cc(C(=C)O)oc2c1 | 11.0 | 11.5 | <1 |
| C=Cc1ccc2cc(C(N)=O)oc2c1 | C=Cc1ccc2cc(C(=N)O)oc2c1 | 11.7 | 12.3 | <1 |
| C=Cc1ccc2cc(O)oc2c1 | C=Cc1ccc2c(c1)OC(=O)C2 | -13.7 | -13.6 | >99 |
| C=Cc1ccc2cc(S)oc2c1 | C=Cc1ccc2c(c1)OC(=S)C2 | 0.2 | 0.6 | 28 |
| CC(=O)Nc1cc2ccc(C#N)cc2o1 | C=C(O)Nc1cc2ccc(C#N)cc2o1 | 23.4 | 23.9 | <1 |
| CC(=O)Nc1cc2ccc(C#N)cc2o1 | CC(=O)N=C1Cc2ccc(C#N)cc2O1 | 9.1 | 9.5 | <1 |
| CC(=O)Nc1cc2ccc(C#N)cc2o1 | CC(O)=Nc1cc2ccc(C#N)cc2o1 | 8.0 | 8.6 | <1 |
| CC(=O)Nc1cc2ccc(C#N)cc2o1 | C=C(O)N=C1Cc2ccc(C#N)cc2O1 | 26.6 | 27.4 | <1 |
| CC(=O)Nc1cc2ccc(C(=O)O)cc2o1 | CC(=O)N=C1Cc2ccc(C(=O)O)cc2O1 | 8.8 | 9.2 | <1 |
| CC(=O)Nc1cc2ccc(C(=O)O)cc2o1 | C=C(O)Nc1cc2ccc(C(=O)O)cc2o1 | 23.5 | 23.9 | <1 |
| CC(=O)Nc1cc2ccc(C(=O)O)cc2o1 | C=C(O)N=C1C=C2C=CC(C(=O)O)C=C2O1 | 50.2 | 50.8 | <1 |
| CC(=O)Nc1cc2ccc(C(=O)O)cc2o1 | CC(O)=Nc1cc2ccc(C(=O)O)cc2o1 | 7.8 | 8.4 | <1 |